Relaxed molecules, computed positions (Å). Atoms in no particular order

atom x y z
C1 -1.349 -0.097 2.884
C2 0.540 0.380 -2.069
N3 -0.824 -1.111 3.576
H4 2.641 1.658 1.670
C5 1.343 -0.387 2.827
H6 1.186 2.539 1.149
C7 -1.413 -2.111 -0.523
C8 -0.598 0.805 2.142
C9 1.786 0.932 -0.123
H10 -2.542 -0.706 -1.909
H11 0.703 -2.747 -1.057
C12 0.505 -1.236 3.540
O13 0.641 1.072 -0.810
C14 -1.686 -0.770 -1.241
C15 0.785 0.662 2.104
H16 -1.740 -2.205 0.511
H17 -2.427 -0.004 2.920
H18 1.549 0.116 -2.388
C19 1.645 1.557 1.249
C20 -0.099 1.291 -3.068
H21 0.920 -2.059 4.108
H22 -0.344 -1.391 -2.841
H23 2.412 -0.550 2.828
C24 0.095 -1.892 -0.771
H25 0.560 -1.398 0.082
H26 -1.795 -2.954 -1.097
H27 -0.218 0.856 -4.054
H28 -1.087 1.598 1.592
H29 -0.426 2.982 -1.858
C30 -0.530 2.527 -2.832
H31 -0.994 3.107 -3.617
H32 -1.719 0.058 -0.532
O33 2.766 0.357 -0.516
C34 -0.283 -0.882 -1.876

Bonds of each atom but hydrogen, with their lengths:
C1: N3 1.335, C8 1.389, H17 1.083
C2: O13 1.440, H18 1.091, C20 1.495, C34 1.519
N3: C1 1.335, C12 1.335
C5: C12 1.390, C15 1.391, H23 1.081
C7: C14 1.545, H16 1.089, C24 1.544, H26 1.089
C8: C1 1.389, C15 1.391, H28 1.082
C9: O13 1.343, C19 1.514, O33 1.202
C12: N3 1.335, C5 1.390, H21 1.083
O13: C2 1.440, C9 1.343
C14: C7 1.545, H10 1.088, H32 1.091, C34 1.544
C15: C5 1.391, C8 1.391, C19 1.507
C19: H4 1.086, H6 1.089, C9 1.514, C15 1.507
C20: C2 1.495, H27 1.084, C30 1.330
C24: C7 1.544, H11 1.087, H25 1.090, C34 1.544
C30: C20 1.330, H29 1.080, H31 1.081
O33: C9 1.202
C34: C2 1.519, C14 1.544, H22 1.093, C24 1.544

Double bonds: C9=O33, C20=C30
Aromatic bonds: C1:N3, C1:C8, N3:C12, C5:C12, C5:C15, C8:C15

C2 [C@@H]: H18, O13, C34 clockwise seen from C20

SMILES: C=C[C@@H](OC(=O)Cc1ccncc1)C1CCC1

Atoms in the order of the SMILES: C30, C20, C2, O13, C9, O33, C19, C15, C5, C12, N3, C1, C8, C34, C24, C7, C14


atom x y z
C1 0.916 -2.308 -1.755
S2 1.828 0.059 -1.452
C3 -0.783 0.966 -0.952
C4 -0.207 -1.482 -1.476
C5 2.084 -1.602 -1.774
H6 0.858 -3.371 -1.932
S7 -1.573 0.578 1.657
H8 -1.224 -1.839 -1.411
H9 -0.614 1.826 -1.599
H10 -1.609 1.213 3.928
C11 -0.541 1.424 0.473
C12 -0.851 1.238 3.154
Cl13 0.549 0.304 3.727
O14 0.280 2.248 0.778
C15 0.132 -0.170 -1.294
H16 -1.815 0.633 -1.068
H17 -0.513 2.249 2.955
H18 3.080 -1.968 -1.960

Bonds of each atom but hydrogen, with their lengths:
C1: C4 1.422, C5 1.365, H6 1.079
S2: C5 1.711, C15 1.719
C3: H9 1.089, C11 1.516, C15 1.498, H16 1.091
C4: C1 1.422, H8 1.080, C15 1.367
C5: C1 1.365, S2 1.711, H18 1.077
S7: C11 1.784, C12 1.788
C11: C3 1.516, S7 1.784, O14 1.203
C12: S7 1.788, H10 1.084, Cl13 1.778, H17 1.084
Cl13: C12 1.778
O14: C11 1.203
C15: S2 1.719, C3 1.498, C4 1.367

Double bond: C11=O14
Aromatic bonds: C1:C4, C1:C5, S2:C5, S2:C15, C4:C15

SMILES: O=C(Cc1cccs1)SCCl

Atoms in the order of the SMILES: O14, C11, C3, C15, C4, C1, C5, S2, S7, C12, Cl13


atom x y z
C1 1.064 0.082 -3.126
C2 0.438 -0.715 1.566
H3 -0.361 1.717 0.202
H4 0.431 -0.156 -3.968
C5 -1.044 -0.794 1.288
H6 4.293 -0.091 -2.122
C7 -1.961 -0.216 2.165
C8 0.512 0.658 -1.984
C9 2.678 0.690 -0.950
H10 -0.551 0.859 -1.940
C11 0.931 0.714 1.575
H12 0.663 -1.190 2.522
C13 1.548 1.194 2.630
C14 -3.325 -0.269 1.914
C15 2.425 -0.189 -3.179
H16 0.975 -1.273 0.796
Cl17 -5.475 -0.974 0.438
C18 3.233 0.118 -2.087
H19 -0.820 -1.866 -0.554
C20 -2.885 -1.485 -0.128
C21 1.313 0.970 -0.887
C22 -3.775 -0.907 0.763
O23 2.095 1.618 3.569
H24 2.856 -0.636 -4.063
C25 -1.521 -1.423 0.143
H26 -4.036 0.177 2.594
H27 -3.255 -1.974 -1.018
H28 3.305 0.915 -0.096
H29 -1.603 0.291 3.053
C30 0.712 1.582 0.357
H31 1.137 2.572 0.527

Bonds of each atom but hydrogen, with their lengths:
C1: H4 1.080, C8 1.393, C15 1.389
C2: C5 1.510, C11 1.512, H12 1.091, H16 1.092
C5: C2 1.510, C7 1.394, C25 1.391
C7: C5 1.394, C14 1.388, H29 1.083
C8: C1 1.393, H10 1.083, C21 1.394
C9: C18 1.389, C21 1.395, H28 1.083
C11: C2 1.512, C13 1.313, C30 1.512
C13: C11 1.313, O23 1.166
C14: C7 1.388, C22 1.391, H26 1.080
C15: C1 1.389, C18 1.393, H24 1.080
Cl17: C22 1.732
C18: H6 1.081, C9 1.389, C15 1.393
C20: C22 1.386, C25 1.392, H27 1.081
C21: C8 1.394, C9 1.395, C30 1.511
C22: C14 1.391, Cl17 1.732, C20 1.386
O23: C13 1.166
C25: C5 1.391, H19 1.083, C20 1.392
C30: H3 1.093, C11 1.512, C21 1.511, H31 1.091

Double bonds: C11=C13, C13=O23
Aromatic bonds: C1:C8, C1:C15, C5:C7, C5:C25, C7:C14, C8:C21, C9:C18, C9:C21, C14:C22, C15:C18, C20:C22, C20:C25

SMILES: O=C=C(Cc1ccccc1)Cc1ccc(Cl)cc1

Atoms in the order of the SMILES: O23, C13, C11, C30, C21, C8, C1, C15, C18, C9, C2, C5, C25, C20, C22, Cl17, C14, C7


atom x y z
C1 1.042 -1.254 -1.251
H2 -2.649 -0.050 -0.959
C3 -1.008 -0.898 0.133
O4 -2.043 1.005 4.549
H5 -0.350 0.665 -2.133
N6 -2.613 1.141 3.477
H7 1.401 1.411 0.311
H8 0.502 2.966 -1.993
C9 -2.058 0.432 2.318
C10 -2.699 0.543 1.096
H11 -0.101 1.985 0.101
C12 -2.163 -0.129 0.005
H13 -3.590 1.145 1.012
H14 0.914 0.966 -3.329
C15 -0.910 -0.330 2.484
C16 1.085 2.155 -1.553
H17 0.506 -1.589 1.489
O18 -3.612 1.820 3.298
H19 -0.446 -0.390 3.455
H20 3.498 -1.110 -0.267
O21 1.821 -2.237 -0.744
H22 2.136 2.369 -1.742
H23 3.686 -2.886 -0.381
C24 3.227 -2.007 -0.820
H25 3.537 -1.884 -1.855
N26 0.873 2.163 -0.113
H27 -0.979 -1.349 -1.958
N28 1.558 -0.222 -1.767
C29 -0.391 -0.995 1.383
C30 -0.416 -1.605 -1.062
C31 0.721 0.851 -2.261
H32 -0.478 -2.683 -0.923

Bonds of each atom but hydrogen, with their lengths:
C1: O21 1.353, N28 1.264, C30 1.512
C3: C12 1.393, C29 1.397, C30 1.509
O4: N6 1.222
N6: O4 1.222, C9 1.468, O18 1.221
C9: N6 1.468, C10 1.384, C15 1.388
C10: C9 1.384, C12 1.389, H13 1.079
C12: H2 1.082, C3 1.393, C10 1.389
C15: C9 1.388, H19 1.078, C29 1.387
C16: H8 1.091, H22 1.089, N26 1.456, C31 1.528
O18: N6 1.221
O21: C1 1.353, C24 1.427
C24: H20 1.088, O21 1.427, H23 1.084, H25 1.087
N26: H7 1.012, H11 1.013, C16 1.456
N28: C1 1.264, C31 1.448
C29: C3 1.397, C15 1.387, H17 1.081
C30: C1 1.512, C3 1.509, H27 1.089, H32 1.089
C31: H5 1.095, H14 1.091, C16 1.528, N28 1.448

Double bonds: C1=N28, O4=N6
Aromatic bonds: C3:C12, C3:C29, C9:C10, C9:C15, C10:C12, C15:C29

C1=N28 E: O21 and C31 on opposite sides

SMILES: CO/C(Cc1ccc([N+](=O)[O-])cc1)=N/CCN

Atoms in the order of the SMILES: C24, O21, C1, C30, C3, C12, C10, C9, N6, O4, O18, C15, C29, N28, C31, C16, N26


atom x y z
H1 1.953 -0.189 -0.324
H2 -1.156 1.427 -1.725
H3 -2.164 -0.021 -1.593
H4 -1.304 2.020 1.589
C5 -0.777 0.218 0.664
H6 1.268 1.388 -0.743
H7 1.463 0.138 -1.977
N8 -0.501 1.575 1.164
C9 -0.200 -1.739 -0.710
H10 0.164 -2.090 -1.676
O11 2.144 1.235 1.976
C12 -0.201 -0.211 -0.674
H13 -0.514 0.177 2.867
O14 1.767 -0.884 2.269
H15 0.446 -2.143 0.070
H16 -1.206 -2.137 -0.565
N17 1.413 0.269 2.056
H18 -1.784 -0.160 0.817
C19 -1.144 0.337 -1.745
C20 1.207 0.319 -0.933
H21 -0.818 0.017 -2.734
C22 -0.055 0.454 1.929

Bonds of each atom but hydrogen, with their lengths:
C5: N8 1.472, C12 1.519, H18 1.086, C22 1.476
N8: H4 1.012, C5 1.472, C22 1.429
C9: H10 1.090, C12 1.528, H15 1.090, H16 1.092
O11: N17 1.214
C12: C5 1.519, C9 1.528, C19 1.529, C20 1.527
O14: N17 1.225
N17: O11 1.214, O14 1.225, C22 1.485
C19: H2 1.090, H3 1.092, C12 1.529, H21 1.089
C20: H1 1.089, H6 1.087, H7 1.090, C12 1.527
C22: C5 1.476, N8 1.429, H13 1.080, N17 1.485

Double bond: O11=N17

SMILES: CC(C)(C)[C@@H]1N[C@@H]1[N+](=O)[O-]

Atoms in the order of the SMILES: C20, C12, C9, C19, C5, N8, C22, N17, O11, O14


atom x y z
C1 -1.523 -1.292 0.633
H2 -0.542 0.852 3.073
C3 -1.375 -0.814 1.878
H4 0.954 1.593 1.243
H5 2.194 -0.873 -1.657
C6 1.946 0.140 -1.944
C7 0.231 0.802 1.115
C8 -0.578 0.377 2.105
H9 -1.812 -1.333 2.720
H10 0.354 1.640 -1.633
O11 2.283 1.133 -0.960
H12 2.142 0.433 -2.966
H13 -2.084 -2.193 0.430
H14 -0.728 -1.165 -1.364
C15 0.923 0.835 -1.169
C16 -0.961 -0.514 -0.522
H17 -1.698 0.230 -0.875
N18 0.272 0.146 -0.108

Bonds of each atom but hydrogen, with their lengths:
C1: C3 1.342, H13 1.081, C16 1.502
C3: C1 1.342, C8 1.451, H9 1.081
C6: H5 1.082, O11 1.438, H12 1.081, C15 1.460
C7: H4 1.079, C8 1.347, N18 1.388
C8: H2 1.079, C3 1.451, C7 1.347
O11: C6 1.438, C15 1.408
C15: C6 1.460, H10 1.090, O11 1.408, N18 1.423
C16: C1 1.502, H14 1.090, H17 1.105, N18 1.459
N18: C7 1.388, C15 1.423, C16 1.459

Double bonds: C1=C3, C7=C8

SMILES: C1=CCN([C@@H]2CO2)C=C1

Atoms in the order of the SMILES: C3, C1, C16, N18, C15, C6, O11, C7, C8


atom x y z
H1 -1.924 -3.057 0.179
C2 -1.544 -2.214 -0.382
H3 1.440 0.613 -0.779
O4 0.476 2.056 0.362
H5 1.537 3.622 -1.442
C6 -0.854 0.045 0.423
C7 1.249 1.675 -0.696
H8 -3.348 -2.235 -1.667
H9 -0.542 1.503 1.966
C10 0.025 0.983 1.189
H11 -0.307 -1.991 -2.207
H12 2.333 1.910 2.096
H13 -2.387 -0.696 -1.768
C14 -0.709 -1.279 0.405
H15 -1.250 -3.552 -2.145
H16 -1.646 0.531 -0.135
H17 1.246 1.482 3.436
C18 1.738 2.566 -1.552
O19 1.086 0.286 1.751
C20 1.864 1.084 2.628
H21 0.088 -1.718 0.992
C22 -2.398 -1.745 -1.521
H23 2.348 2.229 -2.373
H24 2.628 0.434 3.044
C25 -1.149 -2.532 -1.806

Bonds of each atom but hydrogen, with their lengths:
C2: H1 1.082, C14 1.480, C22 1.499, C25 1.512
O4: C7 1.365, C10 1.428
C6: C10 1.496, C14 1.332, H16 1.084
C7: H3 1.082, O4 1.365, C18 1.329
C10: O4 1.428, C6 1.496, H9 1.093, O19 1.388
C14: C2 1.480, C6 1.332, H21 1.083
C18: H5 1.081, C7 1.329, H23 1.077
O19: C10 1.388, C20 1.418
C20: H12 1.089, H17 1.092, O19 1.418, H24 1.086
C22: C2 1.499, H8 1.079, H13 1.078, C25 1.504
C25: C2 1.512, H11 1.078, H15 1.080, C22 1.504

Double bonds: C6=C14, C7=C18

C10 [C@@H]: H9, C6, O19 clockwise seen from O4
C6=C14 E: C10 and C2 on opposite sides

SMILES: C=CO[C@@H](/C=C/C1CC1)OC

Atoms in the order of the SMILES: C18, C7, O4, C10, C6, C14, C2, C22, C25, O19, C20


atom x y z
C1 -0.699 1.293 -0.234
H2 -2.894 -0.184 0.501
N3 -2.369 -0.610 -0.253
H4 -2.438 1.045 -1.488
H5 -1.224 1.777 0.598
C6 2.640 -1.294 0.683
H7 2.461 -1.442 1.744
B8 0.607 0.625 0.318
H9 -0.360 2.130 -0.860
H10 -1.700 -1.235 0.178
H11 3.303 -0.449 0.532
C12 -1.676 0.419 -1.022
H13 3.088 -2.190 0.265
S14 1.070 -1.011 -0.180
H15 -1.149 -0.079 -1.838
H16 1.342 1.206 1.056

Bonds of each atom but hydrogen, with their lengths:
C1: H5 1.096, B8 1.567, H9 1.099, C12 1.529
N3: H2 1.013, H10 1.012, C12 1.460
C6: H7 1.086, H11 1.085, H13 1.085, S14 1.814
B8: C1 1.567, S14 1.772, H16 1.193
C12: C1 1.529, N3 1.460, H4 1.091, H15 1.092
S14: C6 1.814, B8 1.772

SMILES: CSBCCN

Atoms in the order of the SMILES: C6, S14, B8, C1, C12, N3